## Bond strengths (calculated, isolated molecules, 298.15 K, machine-learned potential, ±0.5 kcal/mol)

### O=Cc1cc([N+](=O)[O-])n[nH]1

bond: radicals formed; bond dissociation enthalpy (kcal/mol)
C-H: O=Cc1[c]c([N+](=O)[O-])n[nH]1 + hydrogen atom ([H]); 123.4
N-H: O=CC1=CC([N+](=O)[O-])=N[N]1 + hydrogen atom ([H]); 115.0
C-C: formyl radical ([CH]=O) + O=[N+]([O-])c1c[c][nH]n1; 105.4
C-H: O=[C]c1cc([N+](=O)[O-])n[nH]1 + hydrogen atom ([H]); 93.0
C-N: O=Cc1c[c]n[nH]1 + O=[N+][O-]; 73.1

### O=[N+]([O-])c1cc(-c2ccccc2)n[nH]1

C-C: O=[N+]([O-])c1c[c]n[nH]1 + phenyl radical ([c]1ccccc1); 125.2
C-H: O=[N+]([O-])c1[c]c(-c2ccccc2)n[nH]1 + hydrogen atom ([H]); 121.9
C-H: O=[N+]([O-])c1cc(-c2cc[c]cc2)n[nH]1 + hydrogen atom ([H]); 113.1
C-H: O=[N+]([O-])c1cc(-c2c[c]ccc2)n[nH]1 + hydrogen atom ([H]); 112.8
C-H: O=[N+]([O-])c1cc(-c2[c]cccc2)n[nH]1 + hydrogen atom ([H]); 112.5
N-H: O=[N+]([O-])C1=CC(c2ccccc2)=N[N]1 + hydrogen atom ([H]); 102.9
C-N: O=[N+][O-] + [c]1cc(-c2ccccc2)n[nH]1; 76.3

### O=[N+]([O-])c1cc(Br)n[nH]1

C-H: O=[N+]([O-])c1[c]c(Br)n[nH]1 + hydrogen atom ([H]); 123.8
N-H: O=[N+]([O-])C1=CC(Br)=N[N]1 + hydrogen atom ([H]); 108.3
C-Br: O=[N+]([O-])c1c[c]n[nH]1 + bromine atom ([Br]); 84.3
C-N: O=[N+][O-] + Brc1c[c][nH]n1; 74.8

### O=[N+]([O-])c1cc(C2CC2)[nH]n1

C-H: O=[N+]([O-])c1[c]c(C2CC2)[nH]n1 + hydrogen atom ([H]); 122.6
C-C: O=[N+]([O-])c1c[c][nH]n1 + [CH]1CC1; 121.4
C-H: O=[N+]([O-])c1cc(C2[CH]C2)[nH]n1 + hydrogen atom ([H]); 108.9
N-H: O=[N+]([O-])C1=N[N]C(C2CC2)=C1 + hydrogen atom ([H]); 105.2
C-H: O=[N+]([O-])c1cc([C]2CC2)[nH]n1 + hydrogen atom ([H]); 98.9
C-N: O=[N+][O-] + [c]1cc(C2CC2)[nH]n1; 74.6

### O=[N+]([O-])c1cc(C2CC2)n[nH]1

C-H: O=[N+]([O-])c1[c]c(C2CC2)n[nH]1 + hydrogen atom ([H]); 122.2
C-C: O=[N+]([O-])c1c[c]n[nH]1 + [CH]1CC1; 120.2
C-H: O=[N+]([O-])c1cc(C2[CH]C2)n[nH]1 + hydrogen atom ([H]); 108.9
N-H: O=[N+]([O-])C1=CC(C2CC2)=N[N]1 + hydrogen atom ([H]); 104.4
C-H: O=[N+]([O-])c1cc([C]2CC2)n[nH]1 + hydrogen atom ([H]); 101.8
C-N: O=[N+][O-] + [c]1cc(C2CC2)n[nH]1; 76.7

### O=[N+]([O-])c1cc(CO)n[nH]1

C-H: O=[N+]([O-])c1[c]c(CO)n[nH]1 + hydrogen atom ([H]); 122.6
N-H: O=[N+]([O-])C1=CC(CO)=N[N]1 + hydrogen atom ([H]); 109.5
C-C: O=[N+]([O-])c1c[c]n[nH]1 + [CH2]O; 105.6
O-H: [O]Cc1cc([N+](=O)[O-])[nH]n1 + hydrogen atom ([H]); 105.6
C-O: [CH2]c1cc([N+](=O)[O-])[nH]n1 + hydroxyl radical ([OH]); 83.3
C-H: O=[N+]([O-])c1cc([CH]O)n[nH]1 + hydrogen atom ([H]); 83.0
C-N: O=[N+][O-] + OCc1c[c][nH]n1; 75.4

### O=[N+]([O-])c1cc(Cc2ccccc2)[nH]n1

C-H: O=[N+]([O-])c1[c]c(Cc2ccccc2)[nH]n1 + hydrogen atom ([H]); 122.8
C-H: O=[N+]([O-])c1cc(Cc2cc[c]cc2)[nH]n1 + hydrogen atom ([H]); 113.3
C-H: O=[N+]([O-])c1cc(Cc2c[c]ccc2)[nH]n1 + hydrogen atom ([H]); 113.0
C-H: O=[N+]([O-])c1cc(Cc2[c]cccc2)[nH]n1 + hydrogen atom ([H]); 112.9
N-H: O=[N+]([O-])C1=N[N]C(Cc2ccccc2)=C1 + hydrogen atom ([H]); 109.3
C-C: O=[N+]([O-])c1c[c][nH]n1 + benzyl radical ([CH2]c1ccccc1); 100.5
C-C: [CH2]c1cc([N+](=O)[O-])n[nH]1 + phenyl radical ([c]1ccccc1); 92.3
C-H: O=[N+]([O-])c1cc([CH]c2ccccc2)[nH]n1 + hydrogen atom ([H]); 83.0
C-N: O=[N+][O-] + [c]1cc(Cc2ccccc2)[nH]n1; 74.7

### O=[N+]([O-])c1cc(Cc2ccccc2)n[nH]1

C-H: O=[N+]([O-])c1[c]c(Cc2ccccc2)n[nH]1 + hydrogen atom ([H]); 122.5
C-H: O=[N+]([O-])c1cc(Cc2cc[c]cc2)n[nH]1 + hydrogen atom ([H]); 113.1
C-H: O=[N+]([O-])c1cc(Cc2c[c]ccc2)n[nH]1 + hydrogen atom ([H]); 112.7
C-H: O=[N+]([O-])c1cc(Cc2[c]cccc2)n[nH]1 + hydrogen atom ([H]); 112.7
N-H: O=[N+]([O-])C1=CC(Cc2ccccc2)=N[N]1 + hydrogen atom ([H]); 108.8
C-C: O=[N+]([O-])c1c[c]n[nH]1 + benzyl radical ([CH2]c1ccccc1); 98.2
C-C: [CH2]c1cc([N+](=O)[O-])[nH]n1 + phenyl radical ([c]1ccccc1); 93.5
C-H: O=[N+]([O-])c1cc([CH]c2ccccc2)n[nH]1 + hydrogen atom ([H]); 82.6
C-N: O=[N+][O-] + [c]1cc(Cc2ccccc2)n[nH]1; 76.3